Computed electron affinities of radicals (gas phase, 298.15 K, ±2 kJ/mol):

| radical | anion | electron affinity (kJ/mol) |
| --- | --- | --- |
| COC(=O)[C]1C=C(c2ccco2)C1 | COC(=O)[C-]1C=C(c2ccco2)C1 | 155.2 |
| COC(=O)[CH]NC(=O)NCC(C)(C)C | COC(=O)[CH-]NC(=O)NCC(C)(C)C | 177.2 |
| CCC1CCC([CH]C(=O)O)C1=O | CCC1CCC([CH-]C(=O)O)C1=O | 193.5 |
| C=C(C=C[CH]C(=O)O)c1ccc(Cl)cc1 | C=C(C=C[CH-]C(=O)O)c1ccc(Cl)cc1 | 209.1 |
| [CH2]C(=O)OCC(=O)OC(=O)CC(N)=O | [CH2-]C(=O)OCC(=O)OC(=O)CC(N)=O | 218.9 |
| COC(=O)CNC(=O)[N]CC(C)(C)C | COC(=O)CNC(=O)[N-]CC(C)(C)C | 250.8 |
| COCNS(=O)(=O)c1cccc(C[O])c1 | COCNS(=O)(=O)c1cccc(C[O-])c1 | 253.8 |
| COC(=O)C[N]C(=O)NCC(C)(C)C | COC(=O)C[N-]C(=O)NCC(C)(C)C | 257.2 |
| CCC1CC[C](CC(=O)O)C1=O | CCC1CC[C-](CC(=O)O)C1=O | 261.3 |
| CC(=O)O[CH]C(=O)OC(=O)CC(N)=O | CC(=O)O[CH-]C(=O)OC(=O)CC(N)=O | 267.9 |
| O=C(O)c1nccnc1[S] | O=C(O)c1nccnc1[S-] | 287.4 |
| C=Cc1cnc(C)c(S(=O)(=O)[CH]C#N)c1N(C)C | C=Cc1cnc(C)c(S(=O)(=O)[CH-]C#N)c1N(C)C | 306.9 |
| CC(=O)OCC(=O)OC(=O)[CH]C(N)=O | CC(=O)OCC(=O)OC(=O)[CH-]C(N)=O | 335.2 |
| COC[N]S(=O)(=O)c1cccc(CO)c1 | COC[N-]S(=O)(=O)c1cccc(CO)c1 | 338.1 |
| CC(=O)OCC(=O)OC(=O)CC([NH])=O | CC(=O)OCC(=O)OC(=O)CC([NH-])=O | 343.7 |
| CCC1CCC(CC([O])=O)C1=O | CCC1CCC(CC(=O)[O-])C1=O | 358.2 |
| C=C(C=CCC([O])=O)c1ccc(Cl)cc1 | C=C(C=CCC(=O)[O-])c1ccc(Cl)cc1 | 362.2 |